## Isomers of C8H9NO4S (computed, gas phase, 298.15 K, machine-learned potential, ±0.01 eV)

| isomer | enthalpy above the lowest of these (eV) |
| --- | --- |
| CS(=O)(=O)[C@H]1NC(=O)[C@@H]1c1ccco1 | 0.000 |
| CS(=O)(=O)[C@H]1NC(=O)[C@H]1c1ccco1 | 0.059 |